# Calculated electron affinities of radicals (isolated molecules, 298.15 K, machine-learned potential, ±0.5 kcal/mol)

| radical | anion | electron affinity (kcal/mol) |
| --- | --- | --- |
| Fc1ccc(CB[S])cc1 | Fc1ccc(CB[S-])cc1 | 63.4 |